Geometry, computed (gas phase, Å, at the energy minimum)

22
C9H8ClNO3
C -1.1602 0.9525 -1.4910
H -1.1990 1.8059 -2.1596
O 0.0019 0.4141 1.4628
C -1.5217 -0.7978 2.5545
O 1.3819 2.4229 -1.7660
H -1.4003 1.2693 -0.4807
C -0.7861 0.3376 2.5723
H -1.5535 -2.4201 0.9844
H 0.3258 -1.8226 -0.9556
C 1.9969 -0.6508 -0.2693
C -1.1685 -1.4839 1.3469
N 2.3476 0.6076 -0.7289
C -0.2467 -0.7097 0.7275
H 3.2527 1.0153 -0.5567
C 0.1945 0.2897 -1.5694
Cl -2.4306 -0.1923 -2.0020
H 0.3229 -0.1115 -2.5780
C 0.5012 -0.8291 -0.5519
C 1.3342 1.2829 -1.3832
O 2.7355 -1.4240 0.2776
H -0.7027 1.1557 3.2627
H -2.2257 -1.1118 3.3036

Structure: O=C1NC(=O)[C@@H](c2ccco2)[C@H]1CCl

23
C9H6F3NO4
F -2.7713 -1.4804 2.5178
O 0.3081 1.0538 -2.9362
C -1.8153 1.8289 -0.2985
C -0.3320 1.0491 -1.9225
C -1.7987 -0.6799 2.1367
C 2.9355 -1.5836 -0.1664
H -0.9631 -0.8559 -1.2370
O -2.0894 -0.2337 0.8998
H 3.7570 0.2359 0.8342
C -0.3571 -0.0391 -0.8417
O -2.6838 2.4906 0.1959
N -1.2250 2.0342 -1.5308
C 1.6211 -1.7335 -0.7176
F -1.6843 0.3113 3.0198
C 2.9937 -0.3268 0.3310
H 3.7235 -2.3142 -0.1435
H -1.4451 2.8263 -2.1138
C -1.1145 0.6167 0.3169
O 1.8127 0.3223 0.1312
C 0.9893 -0.5546 -0.5098
F -0.6468 -1.3574 2.1665
H -0.4208 0.9887 1.0716
H 1.2065 -2.5986 -1.2035

Structure: O=C1NC(=O)[C@@H](c2ccco2)[C@@H]1OC(F)(F)F

23
C9H6F3NO4
N 2.0809 1.6758 -0.1593
H -0.6815 2.2713 -0.5034
C 1.7555 0.8094 -1.1902
C -0.0502 -3.1332 0.1125
F -3.0965 0.4488 1.6590
H -0.2293 0.4153 -1.9305
H -1.0520 -2.2161 -1.6919
H 3.0213 2.0033 -0.0061
O -1.0992 0.9335 1.0120
H 1.3001 -2.8871 1.8743
F -2.7125 0.5094 -0.4642
C 0.2978 0.3860 -0.9809
C 1.0379 1.9783 0.6970
C 0.2494 -1.0006 -0.4525
C 0.7844 -2.5418 0.9983
C -0.4022 -2.1221 -0.8402
C -2.4056 1.0558 0.7203
F -2.7928 2.3320 0.6588
H -0.3759 -4.1573 0.1305
O 2.4992 0.4509 -2.0607
O 1.1097 2.5905 1.7238
C -0.2213 1.4332 0.0236
O 0.9829 -1.2353 0.6701

Structure: O=C1NC(=O)[C@@H](c2ccco2)[C@H]1OC(F)(F)F

26
C12H9NO4
C -1.2724 -0.4722 0.3117
H -0.1555 -2.0271 -3.3228
H 2.2359 1.4631 3.0468
C 1.0740 -1.0215 -1.9432
C -2.3990 1.3462 -0.1357
C -1.8765 -0.1086 1.4683
H 1.7995 -1.8526 -0.1580
O 1.7140 0.1104 1.5706
H 1.6051 1.8108 -1.2184
C -0.3383 -1.5692 -0.0529
C -2.6152 1.0837 1.1743
O -1.5812 0.4061 -0.6837
H 2.2634 3.2819 1.0098
C 1.0837 -1.0671 -0.4199
N 0.0164 -1.8152 -2.3532
C 1.5024 0.1981 0.2258
H -2.7383 2.1171 -0.8014
H -1.8008 -0.6222 2.4101
C 2.0380 2.2320 0.9597
H -3.2227 1.6610 1.8473
O 1.8464 -0.4635 -2.6761
C 2.0360 1.3624 1.9966
C 1.6886 1.4696 -0.2027
O -1.7568 -2.9841 -1.4709
H -0.3273 -2.2947 0.7562
C -0.8193 -2.2445 -1.3382

Structure: O=C1NC(=O)[C@@H](c2ccco2)[C@H]1c1ccco1

23
C8H8BNO4S
C 0.7370 -2.7479 2.1498
O -0.1054 3.4549 -0.3314
H -0.9778 1.0017 0.6561
H 1.3080 -3.2561 2.9109
S -1.1633 -2.0694 0.5855
C 1.2477 -1.6891 1.3465
H -2.9514 0.1653 -2.5135
C 0.2959 2.3111 -0.3586
C -0.5562 -3.0553 1.8475
C 0.4562 -0.1013 -0.5452
B -1.7660 1.1670 -1.3540
C -0.5407 1.0580 -0.3473
H 0.3514 -0.5126 -1.5531
H 2.2561 -1.3120 1.4091
C 0.3284 -1.2138 0.4533
O 2.9110 0.0495 -0.5593
N 1.6183 1.9388 -0.4214
C 1.8280 0.5682 -0.5025
H 2.3756 2.6032 -0.4356
O -2.1978 0.0190 -1.9366
H -1.1839 -3.8089 2.2917
O -2.3676 2.3498 -1.6122
H -1.9035 3.0800 -1.1796

Structure: O=C1NC(=O)[C@@H](c2cccs2)[C@@H]1B(O)O

23
C8H8BNO4S
H 2.1250 0.0291 -0.0385
H 0.1335 2.2225 2.7933
H 1.7618 -2.4507 -0.4511
C 1.1232 0.2465 0.3242
C -0.1760 2.2381 0.7132
C -1.4610 -2.7316 0.3728
O -0.9996 3.1210 0.6037
C 0.4685 1.4421 -0.3991
S -1.3370 -1.0590 0.7255
O 1.8600 0.2373 2.6724
B -0.4832 1.1889 -1.6508
C 1.2150 0.7145 1.7798
N 0.3536 1.7995 1.9058
H -1.7237 2.5703 -1.1417
H -0.7068 0.1925 -3.2893
C 0.7522 -2.2586 -0.1206
O -1.5935 1.9324 -1.8576
H 1.2659 2.0967 -0.7741
H -0.1384 -4.2760 -0.3385
H -2.3978 -3.2424 0.5152
O -0.0938 0.2524 -2.5529
C 0.3268 -1.0238 0.2727
C -0.2748 -3.2418 -0.0646

Structure: O=C1NC(=O)[C@@H](c2cccs2)[C@H]1B(O)O